Computed tautomers (isolated molecules, 298.15 K, ±0.3 kcal/mol)

| tautomer A | tautomer B | ΔH (A to B) (kcal/mol) | ΔG (A to B) (kcal/mol) |
| --- | --- | --- | --- |
| CC(=O)NCC=O | CC(O)=NCC=O | 14.2 | 15.2 |
| CC(=O)NCC=O | C=C(O)NCC=O | 25.0 | 25.8 |
| CC(=O)NCC=O | CC(O)=NC=CO | 16.4 | 17.3 |
| CC(=O)NCC=O | C=C(O)NC=CO | 30.8 | 32.3 |
| N#CCC=C=CS | N#CCC=CC=S | -15.9 | -15.2 |